Bond dissociation enthalpy by substituent (calculated, gas phase, 298.15 K, machine-learned potential, ±1.9 kJ/mol)

substituent      molecule                 product                          bond dissociation enthalpy (kJ/mol)
bromo            CC(CBr)CN(C)C            [CH3] + CN(C)C[CH]CBr            359
tert-butyl       CC(CN(C)C)CC(C)(C)C      [CH3] + CN(C)C[CH]CC(C)(C)C      360
hydroxymethyl    CC(CCO)CN(C)C            [CH3] + CN(C)C[CH]CCO            363
methylthio       CSCC(C)CN(C)C            CSC[CH]CN(C)C + [CH3]            364
benzyl           CC(CCc1ccccc1)CN(C)C     [CH3] + CN(C)C[CH]CCc1ccccc1     364
carboxy          CC(CC(=O)O)CN(C)C        [CH3] + CN(C)C[CH]CC(=O)O        365
isopropyl        CC(C)CC(C)CN(C)C         CC(C)C[CH]CN(C)C + [CH3]         365
methylsulfonyl   CC(CN(C)C)CS(C)(=O)=O    [CH3] + CN(C)C[CH]CS(C)(=O)=O    366
aminomethyl      CC(CCN)CN(C)C            [CH3] + CN(C)C[CH]CCN            367
ethyl            CCCC(C)CN(C)C            CCC[CH]CN(C)C + [CH3]            367
methyl           CCC(C)CN(C)C             CC[CH]CN(C)C + [CH3]             367
cyclopropyl      CC(CC1CC1)CN(C)C         [CH3] + CN(C)C[CH]CC1CC1         367
chloro           CC(CCl)CN(C)C            [CH3] + CN(C)C[CH]CCl            367
carbamoyl        CC(CC(N)=O)CN(C)C        [CH3] + CN(C)C[CH]CC(N)=O        367
mercapto         CC(CS)CN(C)C             [CH3] + CN(C)C[CH]CS             367
dimethylamino    CC(CN(C)C)CN(C)C         [CH3] + CN(C)C[CH]CN(C)C         368
trifluoromethyl  CC(CN(C)C)CC(F)(F)F      [CH3] + CN(C)C[CH]CC(F)(F)F      369
H                CC(C)CN(C)C              [CH3] + C[CH]CN(C)C              369
phenyl           CC(Cc1ccccc1)CN(C)C      [CH3] + CN(C)C[CH]Cc1ccccc1      370
formyl           CC(CC=O)CN(C)C           [CH3] + CN(C)C[CH]CC=O           371
vinyl            C=CCC(C)CN(C)C           C=CC[CH]CN(C)C + [CH3]           371
acetamido        CC(=O)NCC(C)CN(C)C       CC(=O)NC[CH]CN(C)C + [CH3]       373
methoxy          COCC(C)CN(C)C            COC[CH]CN(C)C + [CH3]            373
amino            CC(CN)CN(C)C             [CH3] + CN(C)C[CH]CN             374
acetyl           CC(=O)CC(C)CN(C)C        CC(=O)C[CH]CN(C)C + [CH3]        374
nitro            CC(CN(C)C)C[N+](=O)[O-]  [CH3] + CN(C)C[CH]C[N+](=O)[O-]  375
ethynyl          C#CCC(C)CN(C)C           C#CC[CH]CN(C)C + [CH3]           375
fluoro           CC(CF)CN(C)C             [CH3] + CN(C)C[CH]CF             375
hydroxy          CC(CO)CN(C)C             [CH3] + CN(C)C[CH]CO             375
acetoxy          CC(=O)OCC(C)CN(C)C       CC(=O)OC[CH]CN(C)C + [CH3]       376
methoxycarbonyl  COC(=O)CC(C)CN(C)C       COC(=O)C[CH]CN(C)C + [CH3]       376
cyano            CC(CC#N)CN(C)C           [CH3] + CN(C)C[CH]CC#N           379